Calculated positions (Å), relaxed molecules. Atoms in the order of the SMILES, hydrogens last

CC(=O)[C@@H]1C[C@@H]1Oc1ccccc1

atom x y z
C1 -0.79 -1.07 -2.39
C2 -0.36 0.33 -2.03
O3 0.74 0.76 -2.33
C4 -1.35 1.14 -1.27
C5 -1.07 2.62 -1.12
C6 -0.91 1.75 0.06
O7 0.38 1.55 0.50
C8 0.66 0.34 1.07
C9 -0.29 -0.65 1.31
C10 0.10 -1.85 1.89
C11 1.43 -2.07 2.24
C12 2.37 -1.08 1.99
C13 1.99 0.12 1.41
H14 0.00 -1.57 -2.95
H15 -0.99 -1.63 -1.47
H16 -1.70 -1.05 -2.97
H17 -2.37 0.81 -1.32
H18 -0.15 2.95 -1.58
H19 -1.91 3.30 -1.15
H20 -1.66 1.77 0.84
H21 -1.33 -0.50 1.04
H22 -0.64 -2.62 2.08
H23 1.73 -3.01 2.69
H24 3.41 -1.24 2.25
H25 2.71 0.90 1.21

Bonds of each atom but hydrogen, with their lengths:
C1: C2 1.51, H14 1.09, H15 1.10, H16 1.08
C2: C1 1.51, O3 1.22, C4 1.49
O3: C2 1.22
C4: C2 1.49, C5 1.51, C6 1.53, H17 1.07
C5: C4 1.51, C6 1.47, H18 1.08, H19 1.08
C6: C4 1.53, C5 1.47, O7 1.38, H20 1.08
O7: C6 1.38, C8 1.37
C8: O7 1.37, C9 1.39, C13 1.39
C9: C8 1.39, C10 1.39, H21 1.08
C10: C9 1.39, C11 1.39, H22 1.08
C11: C10 1.39, C12 1.39, H23 1.08
C12: C11 1.39, C13 1.39, H24 1.08
C13: C8 1.39, C12 1.39, H25 1.08

Double bond: C2=O3
Aromatic bonds: C8:C9, C8:C13, C9:C10, C10:C11, C11:C12, C12:C13

Angles: C1–C2–O3 122°, C1–C2–C4 116°, O3–C2–C4 122°, C2–C4–C5 117°, C2–C4–C6 118°, C5–C4–C6 58°, C4–C5–C6 61°, C4–C6–C5 61°, C4–C6–O7 119°, C5–C6–O7 116°, C6–O7–C8 117°, O7–C8–C9 124°, O7–C8–C13 116°, C9–C8–C13 120°, C8–C9–C10 120°, C9–C10–C11 121°, C10–C11–C12 119°, C11–C12–C13 120°, C8–C13–C12 120°

CC(C)/C=C(/O)CC(C)(C)C

atom x y z
C1 0.52 0.83 3.30
C2 -0.11 0.08 2.13
C3 -1.12 -0.95 2.65
C4 -0.78 1.04 1.19
C5 -0.41 1.33 -0.06
O6 -1.08 2.26 -0.82
C7 0.75 0.77 -0.82
C8 0.43 -0.38 -1.80
C9 -0.59 0.05 -2.85
C10 1.74 -0.76 -2.50
C11 -0.10 -1.60 -1.04
H12 0.99 0.14 4.00
H13 1.27 1.54 2.95
H14 -0.24 1.39 3.85
H15 0.67 -0.45 1.60
H16 -1.55 -1.52 1.83
H17 -0.64 -1.65 3.34
H18 -1.93 -0.45 3.18
H19 -1.64 1.57 1.60
H20 -1.82 2.60 -0.31
H21 1.51 0.42 -0.11
H22 1.19 1.59 -1.39
H23 -0.26 0.94 -3.37
H24 -1.55 0.28 -2.39
H25 -0.73 -0.75 -3.58
H26 2.13 0.08 -3.07
H27 1.57 -1.59 -3.19
H28 2.49 -1.07 -1.77
H29 -0.32 -2.41 -1.74
H30 -1.02 -1.35 -0.51
H31 0.63 -1.96 -0.32

Bonds of each atom but hydrogen, with their lengths:
C1: C2 1.53, H12 1.09, H13 1.09, H14 1.09
C2: C1 1.53, C3 1.53, C4 1.50, H15 1.08
C3: C2 1.53, H16 1.09, H17 1.09, H18 1.09
C4: C2 1.50, C5 1.34, H19 1.09
C5: C4 1.34, O6 1.38, C7 1.50
O6: C5 1.38, H20 0.96
C7: C5 1.50, C8 1.54, H21 1.10, H22 1.09
C8: C7 1.54, C9 1.53, C10 1.53, C11 1.53
C9: C8 1.53, H23 1.08, H24 1.09, H25 1.09
C10: C8 1.53, H26 1.09, H27 1.09, H28 1.09
C11: C8 1.53, H29 1.09, H30 1.09, H31 1.09

Double bond: C4=C5

Angles: C1–C2–C3 110°, C1–C2–C4 110°, C3–C2–C4 110°, C2–C4–C5 127°, C4–C5–O6 122°, C4–C5–C7 128°, O6–C5–C7 111°, C5–C7–C8 116°, C7–C8–C9 111°, C7–C8–C10 107°, C7–C8–C11 110°, C9–C8–C10 109°, C9–C8–C11 110°, C10–C8–C11 109°

C=C[C@@H](F)S/C=C/CC#N

atom x y z
C1 -1.73 1.95 -0.46
C2 -0.45 2.17 -0.72
C3 0.60 2.30 0.34
F4 0.02 2.32 1.59
S5 1.86 1.01 0.25
C6 0.84 -0.41 0.25
C7 1.31 -1.63 -0.02
C8 0.47 -2.88 0.04
C9 -0.94 -2.62 0.32
N10 -2.05 -2.38 0.55
H11 -2.10 1.87 0.55
H12 -2.44 1.85 -1.27
H13 -0.08 2.24 -1.73
H14 1.16 3.23 0.22
H15 -0.20 -0.25 0.52
H16 2.35 -1.78 -0.28
H17 0.85 -3.56 0.80
H18 0.53 -3.41 -0.92

Bonds of each atom but hydrogen, with their lengths:
C1: C2 1.32, H11 1.08, H12 1.08
C2: C1 1.32, C3 1.50, H13 1.08
C3: C2 1.50, F4 1.38, S5 1.81, H14 1.09
F4: C3 1.38
S5: C3 1.81, C6 1.75
C6: S5 1.75, C7 1.33, H15 1.09
C7: C6 1.33, C8 1.51, H16 1.08
C8: C7 1.51, C9 1.46, H17 1.09, H18 1.10
C9: C8 1.46, N10 1.16
N10: C9 1.16

Double bonds: C1=C2, C6=C7
Triple bond: C9#N10

Angles: C1–C2–C3 124°, C2–C3–F4 110°, C2–C3–S5 113°, F4–C3–S5 110°, C3–S5–C6 100°, S5–C6–C7 122°, C6–C7–C8 124°, C7–C8–C9 113°, C8–C9–N10 178°

CC(=O)OCC(=O)OCB(O)O

atom x y z
C1 3.92 0.22 1.51
C2 2.49 -0.19 1.35
O3 1.59 0.06 2.10
O4 2.32 -0.90 0.20
C5 0.97 -1.21 -0.08
C6 0.20 0.02 -0.50
O7 0.69 1.09 -0.74
O8 -1.10 -0.26 -0.60
C9 -1.95 0.84 -1.02
B10 -3.45 0.34 -0.95
O11 -3.78 -0.89 -0.51
O12 -4.41 1.21 -1.36
H13 4.15 0.97 0.76
H14 4.06 0.64 2.50
H15 4.57 -0.63 1.36
H16 0.98 -1.92 -0.90
H17 0.48 -1.66 0.79
H18 -1.66 1.15 -2.02
H19 -1.77 1.69 -0.36
H20 -3.00 -1.39 -0.25
H21 -5.29 0.84 -1.28

Bonds of each atom but hydrogen, with their lengths:
C1: C2 1.50, H13 1.09, H14 1.08, H15 1.08
C2: C1 1.50, O3 1.20, O4 1.36
O3: C2 1.20
O4: C2 1.36, C5 1.41
C5: O4 1.41, C6 1.51, H16 1.08, H17 1.10
C6: C5 1.51, O7 1.20, O8 1.33
O7: C6 1.20
O8: C6 1.33, C9 1.45
C9: O8 1.45, B10 1.58, H18 1.09, H19 1.09
B10: C9 1.58, O11 1.35, O12 1.36
O11: B10 1.35, H20 0.96
O12: B10 1.36, H21 0.96

Double bonds: C2=O3, C6=O7

Angles: C1–C2–O3 126°, C1–C2–O4 111°, O3–C2–O4 123°, C2–O4–C5 114°, O4–C5–C6 111°, C5–C6–O7 125°, C5–C6–O8 110°, O7–C6–O8 125°, C6–O8–C9 116°, O8–C9–B10 108°, C9–B10–O11 122°, C9–B10–O12 117°, O11–B10–O12 121°

COCC(=O)C(=O)CCCl

atom x y z
C1 -2.46 1.01 2.12
O2 -1.23 1.71 2.06
C3 -0.17 0.92 1.61
C4 -0.20 0.67 0.12
O5 -1.05 1.08 -0.63
C6 0.98 -0.15 -0.43
O7 1.87 -0.48 0.32
C8 0.96 -0.46 -1.91
C9 1.85 -1.62 -2.26
Cl10 1.16 -3.15 -1.64
H11 -3.19 1.69 2.54
H12 -2.78 0.69 1.13
H13 -2.37 0.13 2.77
H14 -0.14 -0.05 2.12
H15 0.76 1.43 1.86
H16 -0.07 -0.63 -2.23
H17 1.30 0.45 -2.42
H18 1.95 -1.73 -3.33
H19 2.83 -1.52 -1.80

Bonds of each atom but hydrogen, with their lengths:
C1: O2 1.42, H11 1.08, H12 1.09, H13 1.10
O2: C1 1.42, C3 1.40
C3: O2 1.40, C4 1.51, H14 1.10, H15 1.09
C4: C3 1.51, O5 1.21, C6 1.54
O5: C4 1.21
C6: C4 1.54, O7 1.21, C8 1.51
O7: C6 1.21
C8: C6 1.51, C9 1.50, H16 1.09, H17 1.10
C9: C8 1.50, Cl10 1.79, H18 1.08, H19 1.09
Cl10: C9 1.79

Double bonds: C4=O5, C6=O7

Angles: C1–O2–C3 113°, O2–C3–C4 113°, C3–C4–O5 125°, C3–C4–C6 115°, O5–C4–C6 120°, C4–C6–O7 119°, C4–C6–C8 117°, O7–C6–C8 124°, C6–C8–C9 112°, C8–C9–Cl10 111°

Cc1ccc([C@@H]2CCCO2)cc1

atom x y z
C1 -2.46 -2.99 -1.48
C2 -1.75 -1.79 -0.93
C3 -1.74 -0.58 -1.62
C4 -1.10 0.54 -1.11
C5 -0.44 0.48 0.12
C6 0.30 1.70 0.62
C7 1.59 1.97 -0.16
C8 2.60 1.14 0.62
C9 2.13 1.38 2.04
O10 0.72 1.53 1.98
C11 -0.44 -0.72 0.82
C12 -1.09 -1.84 0.30
H13 -2.03 -3.91 -1.10
H14 -3.52 -2.98 -1.19
H15 -2.42 -3.01 -2.56
H16 -2.25 -0.51 -2.58
H17 -1.11 1.47 -1.67
H18 -0.37 2.56 0.59
H19 1.84 3.03 -0.10
H20 1.50 1.69 -1.21
H21 3.63 1.44 0.45
H22 2.49 0.08 0.36
H23 2.58 2.29 2.45
H24 2.36 0.55 2.72
H25 0.05 -0.77 1.78
H26 -1.08 -2.77 0.86

Bonds of each atom but hydrogen, with their lengths:
C1: C2 1.50, H13 1.08, H14 1.10, H15 1.08
C2: C1 1.50, C3 1.39, C12 1.40
C3: C2 1.39, C4 1.39, H16 1.09
C4: C3 1.39, C5 1.40, H17 1.09
C5: C4 1.40, C6 1.51, C11 1.39
C6: C5 1.51, C7 1.53, O10 1.43, H18 1.09
C7: C6 1.53, C8 1.52, H19 1.09, H20 1.09
C8: C7 1.52, C9 1.51, H21 1.09, H22 1.10
C9: C8 1.51, O10 1.42, H23 1.09, H24 1.10
O10: C6 1.43, C9 1.42
C11: C5 1.39, C12 1.40, H25 1.08
C12: C2 1.40, C11 1.40, H26 1.09

Aromatic bonds: C2:C3, C2:C12, C3:C4, C4:C5, C5:C11, C11:C12

Angles: C1–C2–C3 121°, C1–C2–C12 121°, C3–C2–C12 118°, C2–C3–C4 122°, C3–C4–C5 120°, C4–C5–C6 119°, C4–C5–C11 119°, C6–C5–C11 122°, C5–C6–C7 113°, C5–C6–O10 111°, C7–C6–O10 105°, C6–C7–C8 102°, C7–C8–C9 101°, C8–C9–O10 107°, C6–O10–C9 110°, C5–C11–C12 120°, C2–C12–C11 121°

CC(=O)Nc1cccnc1O[N+](=O)[O-]

atom x y z
C1 -1.61 -2.72 1.33
C2 -1.66 -1.34 0.72
O3 -2.68 -0.71 0.60
N4 -0.43 -0.89 0.29
C5 -0.15 0.31 -0.36
C6 -1.09 1.27 -0.73
C7 -0.64 2.42 -1.37
C8 0.71 2.58 -1.63
N9 1.62 1.66 -1.30
C10 1.18 0.59 -0.68
O11 2.12 -0.39 -0.39
N12 2.98 -0.02 0.75
O13 3.87 -0.79 0.89
O14 2.66 0.96 1.36
H15 -2.48 -2.85 1.96
H16 -0.71 -2.89 1.91
H17 -1.65 -3.46 0.53
H18 0.36 -1.50 0.42
H19 -2.13 1.11 -0.51
H20 -1.35 3.18 -1.66
H21 1.08 3.47 -2.13

Bonds of each atom but hydrogen, with their lengths:
C1: C2 1.51, H15 1.08, H16 1.08, H17 1.09
C2: C1 1.51, O3 1.20, N4 1.38
O3: C2 1.20
N4: C2 1.38, C5 1.39, H18 1.01
C5: N4 1.39, C6 1.39, C10 1.40
C6: C5 1.39, C7 1.39, H19 1.07
C7: C6 1.39, C8 1.38, H20 1.08
C8: C7 1.38, N9 1.34, H21 1.09
N9: C8 1.34, C10 1.31
C10: C5 1.40, N9 1.31, O11 1.39
O11: C10 1.39, N12 1.48
N12: O11 1.48, O13 1.19, O14 1.20
O13: N12 1.19
O14: N12 1.20

Double bonds: C2=O3, N12=O13
Aromatic bonds: C5:C6, C5:C10, C6:C7, C7:C8, C8:N9, N9:C10

Angles: C1–C2–O3 123°, C1–C2–N4 113°, O3–C2–N4 124°, C2–N4–C5 127°, N4–C5–C6 126°, N4–C5–C10 118°, C6–C5–C10 116°, C5–C6–C7 118°, C6–C7–C8 120°, C7–C8–N9 123°, C8–N9–C10 117°, C5–C10–N9 126°, C5–C10–O11 117°, N9–C10–O11 117°, C10–O11–N12 112°, O11–N12–O13 111°, O11–N12–O14 116°, O13–N12–O14 132°

Nc1ccc(CC#Cc2ccccc2)cc1

atom x y z
N1 -0.53 -0.08 5.46
C2 -0.05 0.29 4.20
C3 -0.93 0.49 3.14
C4 -0.45 0.91 1.90
C5 0.90 1.15 1.70
C6 1.42 1.65 0.37
C7 0.87 0.93 -0.78
C8 0.40 0.33 -1.72
C9 -0.16 -0.38 -2.83
C10 -1.51 -0.21 -3.17
C11 -2.06 -0.91 -4.24
C12 -1.27 -1.77 -4.99
C13 0.08 -1.95 -4.66
C14 0.62 -1.26 -3.58
C15 1.78 0.94 2.76
C16 1.31 0.51 4.00
H17 -1.40 -0.58 5.44
H18 0.14 -0.57 6.04
H19 -1.99 0.32 3.28
H20 -1.15 1.05 1.09
H21 1.17 2.71 0.25
H22 2.50 1.58 0.35
H23 -2.12 0.46 -2.58
H24 -3.10 -0.77 -4.49
H25 -1.69 -2.31 -5.82
H26 0.69 -2.62 -5.23
H27 1.66 -1.39 -3.32
H28 2.84 1.10 2.62
H29 2.01 0.35 4.81

Bonds of each atom but hydrogen, with their lengths:
N1: C2 1.40, H17 1.00, H18 1.01
C2: N1 1.40, C3 1.39, C16 1.39
C3: C2 1.39, C4 1.39, H19 1.08
C4: C3 1.39, C5 1.39, H20 1.08
C5: C4 1.39, C6 1.51, C15 1.39
C6: C5 1.51, C7 1.46, H21 1.10, H22 1.08
C7: C6 1.46, C8 1.21
C8: C7 1.21, C9 1.43
C9: C8 1.43, C10 1.40, C14 1.39
C10: C9 1.40, C11 1.39, H23 1.08
C11: C10 1.39, C12 1.39, H24 1.08
C12: C11 1.39, C13 1.40, H25 1.08
C13: C12 1.40, C14 1.39, H26 1.07
C14: C9 1.39, C13 1.39, H27 1.08
C15: C5 1.39, C16 1.39, H28 1.08
C16: C2 1.39, C15 1.39, H29 1.08

Triple bond: C7#C8
Aromatic bonds: C2:C3, C2:C16, C3:C4, C4:C5, C5:C15, C9:C10, C9:C14, C10:C11, C11:C12, C12:C13, C13:C14, C15:C16

Angles: N1–C2–C3 120°, N1–C2–C16 120°, C3–C2–C16 119°, C2–C3–C4 120°, C3–C4–C5 121°, C4–C5–C6 121°, C4–C5–C15 119°, C6–C5–C15 120°, C5–C6–C7 114°, C6–C7–C8 179°, C7–C8–C9 180°, C8–C9–C10 120°, C8–C9–C14 121°, C10–C9–C14 119°, C9–C10–C11 120°, C10–C11–C12 120°, C11–C12–C13 120°, C12–C13–C14 120°, C9–C14–C13 121°, C5–C15–C16 121°, C2–C16–C15 120°